Geometry, calculated (isolated molecules, Å, at the energy minimum)

26
C10H10FNO4
H -1.8661 0.5790 -2.4587
C 1.9464 0.4681 0.5237
H 2.1165 1.4993 0.2255
H -0.6069 1.0785 -3.5909
C -0.5466 0.1958 3.9636
C -1.0283 0.2296 -3.0577
O 1.3682 -0.2500 -0.5930
O 0.1226 1.5732 -1.0948
C 0.4542 0.4326 -1.2754
F -1.3332 0.1044 5.0467
H 2.8965 -0.0318 0.6863
C 0.2152 1.4301 2.0739
H 0.3064 -1.7346 4.2965
C -0.6035 1.3428 3.1939
C -1.5343 -0.7794 -4.0670
H 0.1783 2.3088 1.4463
H -1.3235 -2.7126 -4.6398
O -2.3682 -0.4373 -4.8808
C 0.2941 -0.8612 3.6622
N -1.0103 -2.0202 -3.9857
H -1.2763 2.1407 3.4697
H 1.7745 -1.5681 2.2882
H -0.3214 -2.2433 -3.2931
C 1.0755 0.3856 1.7396
O -0.0365 -0.3752 -2.2207
C 1.1070 -0.7550 2.5416
SMILES: NC(=O)COC(=O)OCc1ccc(F)cc1

26
C10H11NO4
C 1.1303 -0.2299 -1.7336
H 0.0232 4.9331 -0.7658
O 0.1858 -1.0850 -1.0442
C -1.5304 -3.1614 2.6333
N -2.5259 -3.3650 1.7456
H 0.9841 -0.4756 -2.7812
H 2.1365 -0.4998 -1.4244
C 0.2520 3.8955 -0.9633
H -2.4545 -3.0254 0.8057
C -0.3294 -2.3895 2.1297
H -0.2119 -1.4915 2.7317
O 1.4762 -0.9855 0.8144
H -1.2464 3.6910 -2.4887
O -0.5145 -2.0440 0.7531
H 1.8197 3.7987 0.4992
C -0.1674 1.8636 -2.1827
H -3.3346 -3.8750 2.0476
H 0.5594 -3.0042 2.2504
C 1.2625 3.2579 -0.2525
H -0.7220 1.3182 -2.9355
H 2.3314 1.4168 0.0560
C 0.8424 1.2171 -1.4705
C 1.5572 1.9222 -0.5041
C -0.4635 3.1970 -1.9311
O -1.5459 -3.5505 3.7838
C 0.4859 -1.3287 0.2272
SMILES: NC(=O)COC(=O)OCc1ccccc1